## Bond dissociation enthalpy by substituent, calculated (isolated molecules, 298.15 K, ±0.02 eV)

substituent             molecule                       product                                bond dissociation enthalpy (eV)
diazomethyl             CC(=O)Oc1ccc(C=[N+]=[N-])cc1   CC(=O)Oc1c[c]c(C=[N+]=[N-])cc1 + [H]   4.914
methylsulfonyl          CC(=O)Oc1ccc(S(C)(=O)=O)cc1    CC(=O)Oc1c[c]c(S(C)(=O)=O)cc1 + [H]    4.970
nitrosooxy              CC(=O)Oc1ccc(ON=O)cc1          CC(=O)Oc1c[c]c(ON=O)cc1 + [H]          4.956
fluoro                  CC(=O)Oc1ccc(F)cc1             CC(=O)Oc1c[c]c(F)cc1 + [H]             5.001
4-pyridyl               CC(=O)Oc1ccc(-c2ccncc2)cc1     CC(=O)Oc1c[c]c(-c2ccncc2)cc1 + [H]     4.896
sulfooxy                CC(=O)Oc1ccc(OS(=O)(=O)O)cc1   CC(=O)Oc1c[c]c(OS(=O)(=O)O)cc1 + [H]   5.023
carbamoyl               CC(=O)Oc1ccc(C(N)=O)cc1        CC(=O)Oc1c[c]c(C(N)=O)cc1 + [H]        4.815
dimethoxyphosphoryloxy  COP(=O)(OC)Oc1ccc(OC(C)=O)cc1  COP(=O)(OC)Oc1[c]cc(OC(C)=O)cc1 + [H]  4.993
methoxy                 COc1ccc(OC(C)=O)cc1            COc1[c]cc(OC(C)=O)cc1 + [H]            4.889
vinyl                   C=Cc1ccc(OC(C)=O)cc1           C=Cc1[c]cc(OC(C)=O)cc1 + [H]           4.872
hydroxy                 CC(=O)Oc1ccc(O)cc1             CC(=O)Oc1c[c]c(O)cc1 + [H]             4.920
acetoxy                 CC(=O)Oc1ccc(OC(C)=O)cc1       CC(=O)Oc1[c]cc(OC(C)=O)cc1 + [H]       4.939

substituent     molecule                 product                           bond dissociation enthalpy (eV)
chloromethyl    ClCCOCOCc1cccs1          ClCCOCO[CH]c1cccs1 + [H]          3.769
methylsulfinyl  CS(=O)COCOCc1cccs1       CS(=O)COCO[CH]c1cccs1 + [H]       3.794
acetoxy         CC(=O)OCOCOCc1cccs1      CC(=O)OCOCO[CH]c1cccs1 + [H]      3.585
vinyl           C=CCOCOCc1cccs1          C=CCOCO[CH]c1cccs1 + [H]          3.608
tert-butyl      CC(C)(C)COCOCc1cccs1     CC(C)(C)COCO[CH]c1cccs1 + [H]     3.624
H               COCOCc1cccs1             COCO[CH]c1cccs1 + [H]             3.727
phenoxy         c1ccc(OCOCOCc2cccs2)cc1  [CH](OCOCOc1ccccc1)c1cccs1 + [H]  3.569

substituent                molecule                        product                                bond dissociation enthalpy (eV)
carboxymethyl              CC(=O)CC(=O)CC(=O)O             C[C]=O + [CH2]C(=O)CC(=O)O             3.395
cyclopropyl                CC(=O)CC(=O)C1CC1               C[C]=O + [CH2]C(=O)C1CC1               3.338
H                          CC(=O)CC=O                      C[C]=O + [CH2]C=O                      3.239
mercapto                   CC(=O)CC(=O)S                   C[C]=O + [CH2]C(=O)S                   3.331
phenyl                     CC(=O)CC(=O)c1ccccc1            C[C]=O + [CH2]C(=O)c1ccccc1            3.363
allyl                      C=CCC(=O)CC(C)=O                [CH2]C(=O)CC=C + C[C]=O                3.347
methylthio                 CSC(=O)CC(C)=O                  [CH2]C(=O)SC + C[C]=O                  3.343
methyl                     acetylacetone, CC(=O)CC(C)=O    C[C]=O + [CH2]C(C)=O                   3.349
4-methoxyphenyl            COc1ccc(C(=O)CC(C)=O)cc1        [CH2]C(=O)c1ccc(OC)cc1 + C[C]=O        3.388
4-(trifluoromethyl)phenyl  CC(=O)CC(=O)c1ccc(C(F)(F)F)cc1  C[C]=O + [CH2]C(=O)c1ccc(C(F)(F)F)cc1  3.354
carboxy                    CC(=O)CC(=O)C(=O)O              C[C]=O + [CH2]C(=O)C(=O)O              3.255
chloromethyl               CC(=O)CC(=O)CCl                 C[C]=O + [CH2]C(=O)CCl                 3.343